# Calculated bond strengths (gas phase, 298.15 K, ±2 kJ/mol)

## CSC(=O)CC(C)(C)C

bond: radicals formed, bond dissociation enthalpy (kJ/mol)
C-H: [CH2]C(C)(C)CC(=O)SC + [H], 429
C-H: [CH2]SC(=O)CC(C)(C)C + [H], 399
C-H: CSC(=O)[CH]C(C)(C)C + [H], 390
C-C: CSC(=O)C[C](C)C + [CH3], 362
C-C: CS[C]=O + [CH2]C(C)(C)C, 349
C-C: [CH2]C(=O)SC + C[C](C)C, 343
C-S: [CH3] + CC(C)(C)CC(=O)[S], 325
C-S: C[S] + CC(C)(C)C[C]=O, 313

## CSC(=O)CC1CCC1

C-H: CSC(=O)CC1[CH]CC1 + [H], 420
C-H: CSC(=O)CC1C[CH]C1 + [H], 419
C-H: CSC(=O)C[C]1CCC1 + [H], 410
C-H: [CH2]SC(=O)CC1CCC1 + [H], 400
C-H: CSC(=O)[CH]C1CCC1 + [H], 386
C-C: [CH2]C(=O)SC + [CH]1CCC1, 359
C-C: CS[C]=O + [CH2]C1CCC1, 345
C-S: [CH3] + O=C([S])CC1CCC1, 325
C-S: C[S] + O=[C]CC1CCC1, 314

## CSC(=O)CCC(=O)O

O-H: CSC(=O)CCC([O])=O + [H], 462
C-O: CSC(=O)CC[C]=O + [OH], 461
C-H: [CH2]SC(=O)CCC(=O)O + [H], 401
C-H: CSC(=O)C[CH]C(=O)O + [H], 400
C-H: CSC(=O)[CH]CC(=O)O + [H], 394
C-C: [CH2]CC(=O)SC + O=[C]O, 393
C-C: CS[C]=O + [CH2]CC(=O)O, 350
C-C: [CH2]C(=O)SC + [CH2]C(=O)O, 343
C-S: [CH3] + O=C(O)CCC(=O)[S], 326
C-S: C[S] + O=[C]CCC(=O)O, 317

## CSC(=O)CCC(C)=O

C-H: [CH2]C(=O)CCC(=O)SC + [H], 405
C-H: [CH2]SC(=O)CCC(C)=O + [H], 400
C-H: CSC(=O)[CH]CC(C)=O + [H], 392
C-H: CSC(=O)C[CH]C(C)=O + [H], 392
C-C: CSC(=O)CC[C]=O + [CH3], 359
C-C: [CH2]CC(=O)SC + C[C]=O, 356
C-C: CS[C]=O + [CH2]CC(C)=O, 352
C-C: [CH2]C(=O)SC + [CH2]C(C)=O, 337
C-S: [CH3] + CC(=O)CCC(=O)[S], 325
C-S: C[S] + CC(=O)CC[C]=O, 317